Geometry, calculated (gas phase, Å, at the energy minimum):

O=[N+]([O-])c1ccc(C(=S)CB(O)O)cc1, C8H8BNO4S:

Rotational constants (GHz): 1.064, 0.265, 0.221

23
O=[N+]([O-])c1ccc(C(=S)CB(O)O)cc1
O 2.665 2.453 -2.960
N 1.817 2.969 -2.248
O 1.524 4.155 -2.255
C 1.093 2.097 -1.312
C 0.130 2.658 -0.485
C -0.553 1.830 0.389
C -0.267 0.461 0.450
C -1.014 -0.424 1.373
S -2.517 -0.041 1.897
C -0.381 -1.727 1.744
B -0.913 -2.908 0.816
O 0.003 -3.691 0.190
O -2.236 -3.148 0.645
C 0.721 -0.068 -0.390
C 1.398 0.747 -1.287
H -0.069 3.717 -0.537
H -1.317 2.234 1.037
H -0.691 -1.975 2.761
H 0.705 -1.678 1.711
H -0.412 -4.386 -0.327
H -2.788 -2.509 1.109
H 0.952 -1.123 -0.369
H 2.150 0.355 -1.953

O=[N+]([O-])c1ccc(C(=S)CCF)cc1, C9H8FNO2S:

Rotational constants (GHz): 1.278, 0.305, 0.255

22
O=[N+]([O-])c1ccc(C(=S)CCF)cc1
O -4.727 0.624 -0.652
N -3.979 -0.292 -0.346
O -4.338 -1.432 -0.089
C -2.540 -0.002 -0.282
C -1.671 -1.016 0.082
C -0.312 -0.741 0.127
C 0.166 0.543 -0.165
C 1.611 0.846 -0.083
S 2.163 2.344 0.247
C 2.597 -0.283 -0.295
C 3.246 -0.737 0.996
F 2.291 -1.299 1.834
C -0.745 1.546 -0.518
C -2.102 1.278 -0.588
H -2.058 -1.994 0.321
H 0.371 -1.518 0.432
H 3.394 0.089 -0.939
H 2.130 -1.134 -0.791
H 3.692 0.107 1.518
H 3.999 -1.499 0.801
H -0.374 2.535 -0.740
H -2.816 2.036 -0.869

O=[N+]([O-])c1ccc(CC(=S)C2CCC2)cc1, C12H13NO2S:

Rotational constants (GHz): 0.932, 0.224, 0.201

29
O=[N+]([O-])c1ccc(CC(=S)C2CCC2)cc1
O -0.735 0.080 5.458
N -0.801 0.951 4.603
O -1.368 2.024 4.742
C -0.151 0.688 3.313
C -0.223 1.651 2.321
C 0.397 1.394 1.105
C 1.076 0.197 0.888
C 1.734 -0.098 -0.440
C 0.928 -1.119 -1.214
S 1.422 -2.657 -1.368
C -0.342 -0.592 -1.794
C -1.199 -1.429 -2.756
C -1.470 -0.139 -3.562
C -0.219 0.488 -2.910
C 1.126 -0.754 1.909
C 0.514 -0.515 3.131
H -0.750 2.574 2.508
H 0.355 2.136 0.318
H 1.797 0.823 -1.023
H 2.739 -0.484 -0.283
H -0.951 -0.191 -0.979
H -0.573 -2.128 -3.308
H -2.047 -1.965 -2.337
H -2.378 0.359 -3.226
H -1.484 -0.215 -4.646
H -0.260 1.533 -2.612
H 0.673 0.314 -3.512
H 1.646 -1.688 1.741
H 0.545 -1.236 3.933

O=[N+]([O-])c1ccc(CC(=S)Cl)cc1, C8H6ClNO2S:

Rotational constants (GHz): 1.469, 0.282, 0.258

19
O=[N+]([O-])c1ccc(CC(=S)Cl)cc1
O -2.963 -2.296 1.686
N -2.659 -1.118 1.790
O -3.188 -0.325 2.555
C -1.577 -0.616 0.932
C -1.181 0.706 1.062
C -0.160 1.171 0.245
C 0.445 0.327 -0.687
C 1.568 0.854 -1.548
C 2.869 0.864 -0.785
S 3.627 2.169 -0.237
Cl 3.484 -0.744 -0.516
C 0.023 -0.996 -0.791
C -0.994 -1.480 0.021
H -1.667 1.342 1.784
H 0.171 2.197 0.331
H 1.359 1.874 -1.860
H 1.687 0.226 -2.431
H 0.493 -1.654 -1.509
H -1.337 -2.501 -0.043

O=[N+]([O-])c1ccc(CC(F)=S)cc1, C8H6FNO2S:

Rotational constants (GHz): 1.926, 0.304, 0.283

19
O=[N+]([O-])c1ccc(CC(F)=S)cc1
O 3.046 -1.978 1.916
N 2.622 -2.014 0.771
O 3.017 -2.778 -0.097
C 1.558 -1.068 0.410
C 1.067 -1.078 -0.885
C 0.065 -0.177 -1.217
C -0.431 0.717 -0.269
C -1.542 1.668 -0.646
C -2.880 1.037 -0.406
F -3.074 0.852 0.908
S -3.982 0.590 -1.477
C 0.082 0.697 1.027
C 1.084 -0.197 1.378
H 1.467 -1.774 -1.604
H -0.336 -0.168 -2.222
H -1.474 1.944 -1.693
H -1.483 2.571 -0.035
H -0.305 1.383 1.768
H 1.497 -0.228 2.373

OB(O)CC(=S)S, C2H5BO2S2:

Rotational constants (GHz): 2.530, 1.178, 0.860

12
OB(O)CC(=S)S
O -1.877 -1.439 -0.653
B -0.781 -0.647 -0.785
O -0.584 0.051 -1.927
C 0.246 -0.642 0.435
C 0.883 0.686 0.705
S 1.809 1.494 -0.376
S 0.516 1.283 2.294
H -2.420 -1.426 -1.445
H 0.229 0.573 -1.892
H -0.237 -1.044 1.325
H 1.044 -1.334 0.151
H 1.170 2.445 2.167